# Reaction thermochemistry (calculated, gas phase, 298.15 K, machine-learned potential, ±2 kJ/mol)

| reaction | type | heat of reaction (kJ/mol) | ΔG (kJ/mol) |
| --- | --- | --- | --- |
| C=CC1=CC1C=O + C -> C=CC1=CC1C + C=O | exchange of groups with methane | 60 | 55 |
| C=CC1=CC1C=O + O -> O=CC1C=C1CCO | addition of water to the C=C bond | -22 | 23 |
| C=CC1=CC1C=O + O -> C=CC1(O)CC1C=O | addition of water to the C=C bond | -111 | -61 |
| C=CC1=CC1C=O + BrBr -> C=CC1(Br)C(Br)C1C=O | addition of bromine to the C=C bond | -162 | -113 |
| C=CC1=CC1C=O + CO -> C=CC1=CC1C(O)OC | addition of methanol to the carbonyl group | -40 | 14 |
| C=CC1=CC1C=O + ClCl -> C=CC1=CC1(Cl)C=O + Cl | chlorination of a saturated carbon | -127 | -127 |
| C=CC1=CC1C=O + Cl -> O=CC1C=C1CCCl | addition of hydrogen chloride to the C=C bond | -44 | -1 |
| C=CC1=CC1C=O + Br -> C=CC1(Br)CC1C=O | addition of hydrogen bromide to the C=C bond | -130 | -82 |
| COCC(C)CS + C -> CC + COCCCS | exchange of groups with methane | 18 | 14 |
| COCC(C)CS + ClCl -> CC(CS)COCCl + Cl | chlorination of a saturated carbon | -138 | -134 |
| COCC(C)CS + ClCl -> COCC(C)(Cl)CS + Cl | chlorination of a saturated carbon | -139 | -134 |
| CC(C)C=CC#N + ClCl -> CC(C=CC#N)CCl + Cl | chlorination of a saturated carbon | -117 | -114 |
| CC(C)C=CC#N + Cl -> CC(C)CC(Cl)C#N | addition of hydrogen chloride to the C=C bond | -32 | 13 |
| CC(C)C=CC#N + ClCl -> CC(C)(Cl)C=CC#N + Cl | chlorination of a saturated carbon | -128 | -124 |
| CC(C)C=CC#N + Cl -> CC(C)C(Cl)CC#N | addition of hydrogen chloride to the C=C bond | -56 | -10 |
| CC(C)C=CC#N + BrBr -> CC(C)C(Br)C(Br)C#N | addition of bromine to the C=C bond | -84 | -35 |
| CC(C)C=CC#N + O -> CC(C)CC(O)C#N | addition of water to the C=C bond | -19 | 28 |
| CC(C)C=CC#N + Br -> CC(C)CC(Br)C#N | addition of hydrogen bromide to the C=C bond | -43 | 2 |
| CC(C)C=CC#N + [H][H] -> CC(C)CCC#N | hydrogenation of the C=C bond | -116 | -79 |
| NCc1cscc1S + O[N+](=O)[O-] -> NCc1csc([N+](=O)[O-])c1S + O | nitration of the aromatic ring with nitric acid | -109 | -104 |
| NCc1cscc1S + ClCl -> NC(Cl)c1cscc1S + Cl | chlorination of a saturated carbon | -140 | -138 |
| NCc1cscc1S + ClCl -> NCc1c(S)csc1Cl + Cl | chlorination of the aromatic ring | -108 | -106 |
| NCc1cscc1S + ClCl -> NCc1csc(Cl)c1S + Cl | chlorination of the aromatic ring | -107 | -105 |
| NCc1cscc1S + C -> CN + Cc1cscc1S | exchange of groups with methane | 25 | 13 |
| NCc1cscc1S + O[N+](=O)[O-] -> NCc1c(S)csc1[N+](=O)[O-] + O | nitration of the aromatic ring with nitric acid | -106 | -101 |
| NCn1cnnn1 + O[N+](=O)[O-] -> NCn1nnnc1[N+](=O)[O-] + O | nitration of the aromatic ring with nitric acid | -79 | -71 |
| NCn1cnnn1 + ClCl -> NC(Cl)n1cnnn1 + Cl | chlorination of a saturated carbon | -117 | -114 |
| NCn1cnnn1 + ClCl -> NCn1nnnc1Cl + Cl | chlorination of the aromatic ring | -106 | -103 |
| O=CC1CCOCC1 + CN -> CN=CC1CCOCC1 + O | imine formation with methylamine | -21 | -16 |
| O=CC1CCOCC1 + O -> OC(O)C1CCOCC1 | hydration of the carbonyl group | -32 | 16 |
| O=CC1CCOCC1 + C -> C=O + CC1CCOCC1 | exchange of groups with methane | 49 | 46 |
| O=CC1CCOCC1 + [H][H] -> OCC1CCOCC1 | hydrogenation of the C=O bond | -72 | -36 |
| O=CC1CCOCC1 + NO -> ON=CC1CCOCC1 + O | oxime formation | -55 | -50 |
| O=CC1CCOCC1 + CO -> COC(O)C1CCOCC1 | addition of methanol to the carbonyl group | -50 | 4 |
| O=CC1CCOCC1 + OO -> O=C(O)C1CCOCC1 + O | oxidation of the C(=O)-H group with hydrogen peroxide | -370 | -364 |
| O=CC1CCOCC1 + ClCl -> O=CC1CCOC(Cl)C1 + Cl | chlorination of a saturated carbon | -140 | -136 |